Vibrations of Sc1cccnc1-c1ccccc1, C11H9NS (calculated, isolated molecules, harmonic):

Frequencies (harmonic, cm-1): 49, 81, 102, 162, 205, 263, 288, 317, 381, 413, 435, 461, 542, 570, 622, 628, 687, 711, 758, 794, 800, 807, 863, 931, 941, 953, 992, 993, 1008, 1016, 1037, 1060, 1063, 1100, 1121, 1156, 1174, 1199, 1236, 1259, 1316, 1327, 1355, 1457, 1466, 1484, 1536, 1598, 1619, 1628, 1652, 2713, 3178, 3180, 3185, 3186, 3195, 3203, 3210, 3212
Zero-point energy: 4.580 eV
Entropy at 298.15 K (vibrations below 60 cm^-1 counted as 60): 428.2 J/(mol K)
Rotational constants (GHz): 1.298, 0.529, 0.406